**Proton affinities, computed (gas phase, 298.15 K, ±0.5 kcal/mol)**

**COCc1ccc(-c2ccco2)o1**

| ion formed | atom | proton affinity (kcal/mol) |
| --- | --- | --- |
| C[OH+]Cc1ccc(-c2ccco2)o1 | O | 198.4 |

**COCc1ccc(-c2cccs2)o1**

| ion formed | atom | proton affinity (kcal/mol) |
| --- | --- | --- |
| C[OH+]Cc1ccc(-c2cccs2)o1 | O | 199.1 |

**COCc1ccc(C#N)o1**

| ion formed | atom | proton affinity (kcal/mol) |
| --- | --- | --- |
| COCc1ccc(C#[NH+])o1 | N | 194.3 |
| C[OH+]Cc1ccc(C#N)o1 | O | 187.9 |

**COCc1ccc(P(C)C)o1**

| ion formed | atom | proton affinity (kcal/mol) |
| --- | --- | --- |
| COCc1ccc([PH+](C)C)o1 | P | 226.8 |
| C[OH+]Cc1ccc(P(C)C)o1 | O | 198.4 |